## Computed bonds broken and formed (isolated molecules, 298.15 K, bond dissociation enthalpies in kJ/mol, ±2 kJ/mol)

NC(=O)CO[SiH2]C=O + ClCl (chlorine) -> Cl (hydrogen chloride) + NC(=O)C(Cl)O[SiH2]C=O; broken H-C in NC(=O)CO[SiH2]C=O 362.0, Cl-Cl in ClCl (chlorine) 242.0; formed H-Cl in Cl (hydrogen chloride) 431.1, C-Cl in NC(=O)C(Cl)O[SiH2]C=O 298.8; ΔH 604.0 - 729.9 = -125.9 kJ/mol

NC(=O)CO[SiH2]OC(F)(F)F + Cl (hydrogen chloride) -> NC(=O)Cl + CO[SiH2]OC(F)(F)F; broken C-C in NC(=O)CO[SiH2]OC(F)(F)F 365.6, Cl-H in Cl (hydrogen chloride) 431.1; formed C-Cl in NC(=O)Cl 353.2, C-H in CO[SiH2]OC(F)(F)F 406.7; ΔH 796.7 - 759.9 = 36.8 kJ/mol

NCCO[SiH2]C(F)F + CCl (chloromethane) -> C (methane) + NCCO[SiH2]C(F)(F)Cl; broken H-C in NCCO[SiH2]C(F)F 387.0, C-Cl in CCl (chloromethane) 349.7; formed H-C in C (methane) 438.0, C-Cl in NCCO[SiH2]C(F)(F)Cl 330.9; ΔH 736.7 - 768.9 = -32.2 kJ/mol